# Effects of one substituent (calculated, isolated molecules, 298.15 K, from a machine-learned potential, ±0.4 kcal/mol)

## Bond dissociation enthalpy

substituent: molecule | product | bond dissociation enthalpy (kcal/mol)
hydroxy: CN(C)C(Br)CO | CN(C)[CH]Br + [CH2]O | 86.9
ethyl: CCCC(Br)N(C)C | [CH2]CC + CN(C)[CH]Br | 88.9
H: CC(Br)N(C)C | [CH3] + CN(C)[CH]Br | 89.2
allyl: C=CCCC(Br)N(C)C | [CH2]CC=C + CN(C)[CH]Br | 89.7
methoxymethyl: COCCC(Br)N(C)C | [CH2]COC + CN(C)[CH]Br | 90.4

nitro: NC(=O)CC(N)C[N+](=O)[O-] | [CH2]C(N)=O + N[CH]C[N+](=O)[O-] | 78.8
methylsulfonyl: CS(=O)(=O)CC(N)CC(N)=O | CS(=O)(=O)C[CH]N + [CH2]C(N)=O | 79.2
formyl: NC(=O)CC(N)CC=O | [CH2]C(N)=O + N[CH]CC=O | 81.7
methoxycarbonyl: COC(=O)CC(N)CC(N)=O | COC(=O)C[CH]N + [CH2]C(N)=O | 82.0
benzyl: NC(=O)CC(N)CCc1ccccc1 | [CH2]C(N)=O + N[CH]CCc1ccccc1 | 82.1

## Proton affinity

substituent: molecule | product | proton affinity (kcal/mol)
fluoro: Fc1cncnc1 | Fc1cnc[nH+]c1 | 205.3
carboxy: O=C(O)c1cncnc1 | O=C(O)c1cnc[nH+]c1 | 208.1
ethynyl: C#Cc1cncnc1 | C#Cc1cnc[nH+]c1 | 210.6
acetoxy: CC(=O)Oc1cncnc1 | CC(=O)Oc1cnc[nH+]c1 | 214.4
dimethylamino: CN(C)c1cncnc1 | CN(C)c1cnc[nH+]c1 | 224.2